Bond lengths and angles, calculated (gas phase, atoms numbered as in the SMILES, hydrogens last)

COCC[C@@H](F)C(=O)O:

bond: length (Å)
- C1-O2: 1.410
- O2-C3: 1.409
- C3-C4: 1.513
- C4-C5: 1.511
- C5-F6: 1.402
- C5-C7: 1.520
- C7=O8: 1.197
- C7-O9: 1.339

angle: value (degrees)
- C1-O2-C3: 111.6
- O2-C3-C4: 108.1
- C3-C4-C5: 111.8
- C4-C5-F6: 109.5
- C4-C5-C7: 111.6
- F6-C5-C7: 109.0
- C5-C7-O8: 121.6
- C5-C7-O9: 115.8
- O8-C7-O9: 122.6

CCCOc1cccc(CN)c1:

bond: length (Å)
- C1-C2: 1.522
- C2-C3: 1.510
- C3-O4: 1.419
- O4-C5: 1.360
- C5:C6: 1.398
- C6:C7: 1.383
- C7:C8: 1.395
- C8:C9: 1.388
- C9-C10: 1.507
- C10-N11: 1.463
- C9:C12: 1.399
- C12:C5: 1.390

angle: value (degrees)
- C1-C2-C3: 111.3
- C2-C3-O4: 107.8
- C3-O4-C5: 117.4
- O4-C5-C6: 115.6
- O4-C5-C12: 124.2
- C6-C5-C12: 120.2
- C5-C6-C7: 119.6
- C6-C7-C8: 120.5
- C7-C8-C9: 119.9
- C8-C9-C10: 120.5
- C8-C9-C12: 119.9
- C10-C9-C12: 119.6
- C9-C10-N11: 111.2
- C9-C12-C5: 119.8

C#Cc1cccc(SC)c1:

bond: length (Å)
- C1#C2: 1.207
- C2-C3: 1.431
- C3:C4: 1.394
- C4:C5: 1.391
- C5:C6: 1.385
- C6:C7: 1.400
- C7-S8: 1.757
- S8-C9: 1.795
- C7:C10: 1.391
- C10:C3: 1.401

angle: value (degrees)
- C1-C2-C3: 179.8
- C2-C3-C4: 120.4
- C2-C3-C10: 119.5
- C4-C3-C10: 120.1
- C3-C4-C5: 119.4
- C4-C5-C6: 120.7
- C5-C6-C7: 120.2
- C6-C7-S8: 116.5
- C6-C7-C10: 119.4
- S8-C7-C10: 124.2
- C7-S8-C9: 102.7
- C7-C10-C3: 120.2

CC(=O)Oc1cc(Cl)nc(C(=O)O)n1:

bond: length (Å)
- C1-C2: 1.493
- C2=O3: 1.195
- C2-O4: 1.380
- O4-C5: 1.364
- C5:C6: 1.391
- C6:C7: 1.384
- C7-Cl8: 1.716
- C7:N9: 1.325
- N9:C10: 1.334
- C10-C11: 1.518
- C11=O12: 1.194
- C11-O13: 1.337
- C10:N14: 1.325
- N14:C5: 1.322

angle: value (degrees)
- C1-C2-O3: 127.2
- C1-C2-O4: 109.2
- O3-C2-O4: 123.5
- C2-O4-C5: 120.4
- O4-C5-C6: 123.0
- O4-C5-N14: 113.4
- C6-C5-N14: 123.5
- C5-C6-C7: 114.9
- C6-C7-Cl8: 119.6
- C6-C7-N9: 123.3
- Cl8-C7-N9: 117.1
- C7-N9-C10: 115.6
- N9-C10-C11: 115.4
- N9-C10-N14: 127.0

N[C@@]1(N(CF)CC(F)F)C[C@@]2(/N=C/c3nnco3)S[C@@H]2[C@H](Br)[C@@H]1F:

bond: length (Å)
- N1-C2: 1.453
- C2-N3: 1.471
- N3-C4: 1.429
- C4-F5: 1.399
- N3-C6: 1.451
- C6-C7: 1.512
- C7-F8: 1.361
- C7-F9: 1.356
- C2-C10: 1.587
- C10-C11: 1.513
- C11-N12: 1.424
- N12=C13: 1.267
- C13-C14: 1.454
- C14:N15: 1.293
- N15:N16: 1.397
- N16:C17: 1.288
- C17:O18: 1.349
- C11-S19: 1.840
- S19-C20: 1.796
- C20-C21: 1.500
- C21-Br22: 1.931
- C21-C23: 1.580
- C23-F24: 1.373
- C23-C2: 1.596
- C20-C11: 1.484
- O18:C14: 1.354

angle: value (degrees)
- N1-C2-N3: 113.1
- N1-C2-C10: 105.3
- N1-C2-C23: 103.3
- N3-C2-C10: 108.2
- N3-C2-C23: 109.1
- C10-C2-C23: 117.9
- C2-N3-C4: 117.0
- C2-N3-C6: 117.2
- C4-N3-C6: 114.2
- N3-C4-F5: 110.0
- N3-C6-C7: 111.8
- C6-C7-F8: 108.6
- C6-C7-F9: 111.0
- F8-C7-F9: 106.8

N[C@@]1(N(CF)CC(F)F)C[C@@]2(/N=C/c3nnco3)S[C@H]2[C@H](Br)[C@H]1F:

bond: length (Å)
- N1-C2: 1.445
- C2-N3: 1.474
- N3-C4: 1.411
- C4-F5: 1.417
- N3-C6: 1.456
- C6-C7: 1.510
- C7-F8: 1.360
- C7-F9: 1.359
- C2-C10: 1.537
- C10-C11: 1.517
- C11-N12: 1.428
- N12=C13: 1.269
- C13-C14: 1.454
- C14:N15: 1.293
- N15:N16: 1.396
- N16:C17: 1.288
- C17:O18: 1.350
- C11-S19: 1.846
- S19-C20: 1.825
- C20-C21: 1.518
- C21-Br22: 1.949
- C21-C23: 1.517
- C23-F24: 1.383
- C23-C2: 1.542
- C20-C11: 1.483
- O18:C14: 1.352

angle: value (degrees)
- N1-C2-N3: 106.6
- N1-C2-C10: 110.7
- N1-C2-C23: 111.9
- N3-C2-C10: 111.1
- N3-C2-C23: 108.1
- C10-C2-C23: 108.4
- C2-N3-C4: 117.0
- C2-N3-C6: 118.1
- C4-N3-C6: 113.2
- N3-C4-F5: 112.0
- N3-C6-C7: 111.0
- C6-C7-F8: 109.0
- C6-C7-F9: 109.6
- F8-C7-F9: 107.1